**Computed conformers (gas phase, atoms numbered as in the SMILES, hydrogens last, from a machine-learned potential, ±0.4 kJ/mol)**

COC[C@@H](CO)CCN

conformer: shape, energy above the lowest (kJ/mol)
1: C1-O2-C3-C4 179°; O2-C3-C4-C5 177°; C3-C4-C5-O6 53°; C4-C5-O6-H18 61°; C3-C4-C7-C8 -55°; hydrogen bond O6-H···N9 1.85 Å, 0.0
2: C1-O2-C3-C4 -179°; O2-C3-C4-C5 175°; C3-C4-C5-O6 -162°; C4-C5-O6-H18 -66°; C3-C4-C7-C8 169°; hydrogen bond O6-H···N9 1.84 Å, 1.9
3: C1-O2-C3-C4 180°; O2-C3-C4-C5 -66°; C3-C4-C5-O6 69°; C4-C5-O6-H18 -43°; C3-C4-C7-C8 52°; hydrogen bond O6-H···O2 1.99 Å, 6.5
4: C1-O2-C3-C4 -179°; O2-C3-C4-C5 68°; C3-C4-C5-O6 -157°; C4-C5-O6-H18 -23°; C3-C4-C7-C8 -169°; hydrogen bond O6-H···N9 1.94 Å, 8.8
5: C1-O2-C3-C4 -174°; O2-C3-C4-C5 -65°; C3-C4-C5-O6 70°; C4-C5-O6-H18 -45°; C3-C4-C7-C8 60°; hydrogen bond O6-H···O2 1.98 Å, 10.0

COCC[C@@H](CN)CN(C)C

1: C1-O2-C3-C4 179°; O2-C3-C4-C5 -79°; C3-C4-C5-C6 58°; C4-C5-C6-N7 54°; C5-C6-N7-H22 -84°; hydrogen bond N7-H···O2 2.27 Å, 0.0
2: C1-O2-C3-C4 179°; O2-C3-C4-C5 -79°; C3-C4-C5-C6 55°; C4-C5-C6-N7 54°; C5-C6-N7-H22 55°; hydrogen bond N7-H···O2 2.27 Å, 2.7
3: C1-O2-C3-C4 178°; O2-C3-C4-C5 -59°; C3-C4-C5-C6 157°; C4-C5-C6-N7 60°; C5-C6-N7-H22 -71°, 3.7
4: C1-O2-C3-C4 -180°; O2-C3-C4-C5 78°; C3-C4-C5-C6 164°; C4-C5-C6-N7 -163°; C5-C6-N7-H22 -66°; hydrogen bond N7-H···N9 2.21 Å, 5.1
5: C1-O2-C3-C4 179°; O2-C3-C4-C5 -60°; C3-C4-C5-C6 90°; C4-C5-C6-N7 65°; C5-C6-N7-H22 -160°, 7.7

COCC[C@@H](CS)C(=O)OC

1: C1-O2-C3-C4 180°; O2-C3-C4-C5 55°; C3-C4-C5-C6 58°; C4-C5-C6-S7 -178°; C5-C6-S7-H22 -73°, 0.0
2: C1-O2-C3-C4 -179°; O2-C3-C4-C5 -78°; C3-C4-C5-C6 57°; C4-C5-C6-S7 65°; C5-C6-S7-H22 -76°, 1.8
3: C1-O2-C3-C4 178°; O2-C3-C4-C5 52°; C3-C4-C5-C6 55°; C4-C5-C6-S7 61°; C5-C6-S7-H22 72°, 1.8
4: C1-O2-C3-C4 172°; O2-C3-C4-C5 -64°; C3-C4-C5-C6 173°; C4-C5-C6-S7 177°; C5-C6-S7-H22 62°, 2.7
5: C1-O2-C3-C4 78°; O2-C3-C4-C5 59°; C3-C4-C5-C6 173°; C4-C5-C6-S7 -66°; C5-C6-S7-H22 79°, 3.5

COCC[C@@H](F)CC(C)(C)C

1: C1-O2-C3-C4 -176°; O2-C3-C4-C5 66°; C3-C4-C5-F6 67°; C4-C5-C7-C8 98°; C5-C7-C8-C9 -55°, 0.0
2: C1-O2-C3-C4 178°; O2-C3-C4-C5 178°; C3-C4-C5-F6 58°; C4-C5-C7-C8 170°; C5-C7-C8-C9 -60°, 0.1
3: C1-O2-C3-C4 180°; O2-C3-C4-C5 175°; C3-C4-C5-F6 -65°; C4-C5-C7-C8 162°; C5-C7-C8-C9 175°, 2.7
4: C1-O2-C3-C4 -177°; O2-C3-C4-C5 64°; C3-C4-C5-F6 56°; C4-C5-C7-C8 67°; C5-C7-C8-C9 -83°, 3.9
5: C1-O2-C3-C4 -179°; O2-C3-C4-C5 -174°; C3-C4-C5-F6 168°; C4-C5-C7-C8 173°; C5-C7-C8-C9 -176°, 4.8